Reaction enthalpies from bond strengths (calculated, gas phase, 298.15 K, bond dissociation enthalpies in kJ/mol, machine-learned potential, ±2 kJ/mol):

O=C(O)C1CSCO1 + CCl (chloromethane) → CC1CSCO1 + O=C(O)Cl; broken C-C in O=C(O)C1CSCO1 358.7, C-Cl in CCl (chloromethane) 349.7; formed C-C in CC1CSCO1 366.7, C-Cl in O=C(O)Cl 352.0; ΔH 708.4 - 718.7 = -10.3 kJ/mol

O=C(O)C1NC1OCC(F)(F)F + C (methane) → COCC(F)(F)F + O=C(O)C1CN1; broken O-C in O=C(O)C1NC1OCC(F)(F)F 397.2, C-H in C (methane) 438.0; formed O-C in COCC(F)(F)F 353.5, C-H in O=C(O)C1CN1 440.3; ΔH 835.2 - 793.8 = 41.4 kJ/mol